One bond to hydrogen stretched or pressed, computed positions (Å) and forces (eV/Å, ±0.009). Atoms in the order of the SMILES, hydrogens last

| molecule | bond | relaxed length (Å) | length (Å) | force on H, away from its neighbour (eV/Å) | energy above the relaxed shape (eV) |
| --- | --- | --- | --- | --- | --- |
| COCC(=C=O)N(C)C | C1–H10 | 1.095 | 1.204 | -2.519 | 0.153 |
| FC[C@@H]1C[C@H]1/C=C\Oc1ccccc1 | C6–H21 | 1.083 | 1.299 | -4.157 | 0.552 |
| N#C/C=C(/CCl)C1CC1 | C9–H16 | 1.079 | 0.950 | 6.710 | 0.382 |

COCC(=C=O)N(C)C

atom x y z Fx Fy Fz
C1 -0.010 -2.663 -0.012 0.682 -0.936 1.871
O2 1.047 -1.838 -0.450 -0.120 -0.133 0.125
C3 1.377 -0.834 0.495 -0.016 0.022 0.004
C4 0.358 0.257 0.624 -0.023 0.012 -0.003
C5 -0.408 0.311 1.706 0.032 -0.021 -0.037
O6 -1.015 0.428 2.695 -0.013 0.009 0.019
N7 0.204 1.212 -0.427 0.009 0.008 0.023
C8 -0.605 0.708 -1.533 -0.003 -0.031 -0.002
C9 -0.289 2.499 0.034 0.005 0.021 -0.032
H10 0.271 -3.204 1.026 -0.622 1.128 -2.165
H11 -0.933 -2.095 0.127 0.020 -0.021 0.109
H12 -0.165 -3.417 -0.778 0.043 -0.051 0.074
H13 2.303 -0.390 0.136 0.004 0.001 -0.004
H14 1.552 -1.295 1.474 0.005 -0.012 -0.009
H15 -1.659 0.585 -1.246 0.003 0.003 0.000
H16 -0.550 1.414 -2.361 0.000 0.005 0.000
H17 -0.211 -0.250 -1.859 -0.007 0.017 0.001
H18 0.358 2.875 0.823 0.005 0.001 0.009
H19 -1.321 2.450 0.415 -0.001 -0.003 0.003
H20 -0.275 3.201 -0.798 -0.004 -0.018 0.014

FC[C@@H]1C[C@H]1/C=C\Oc1ccccc1

atom x y z Fx Fy Fz
F1 -3.398 -0.920 -4.359 0.006 -0.001 0.005
C2 -2.802 -0.353 -3.237 -0.009 0.014 0.007
C3 -1.369 -0.750 -3.151 -0.017 0.002 -0.031
C4 -1.016 -2.083 -2.572 -0.014 -0.024 0.007
C5 -0.742 -0.831 -1.777 0.126 -0.083 -0.229
C6 0.646 -0.376 -1.604 2.388 -0.764 -2.713
C7 1.097 0.305 -0.553 0.269 0.009 -0.124
O8 0.250 0.708 0.448 -0.058 -0.014 -0.069
C9 0.775 0.809 1.711 0.001 -0.004 0.045
C10 0.120 1.674 2.583 0.012 -0.004 0.011
C11 0.576 1.805 3.886 -0.012 0.000 -0.027
C12 1.683 1.082 4.324 0.002 -0.003 -0.036
C13 2.323 0.217 3.446 -0.022 0.003 -0.001
C14 1.872 0.069 2.136 0.018 0.009 0.025
H15 -3.352 -0.704 -2.363 -0.005 0.000 0.007
H16 -2.917 0.728 -3.324 0.002 -0.015 0.001
H17 -0.736 -0.374 -3.942 0.010 0.003 0.012
H18 -0.166 -2.604 -2.985 -0.002 0.017 0.014
H19 -1.828 -2.716 -2.245 0.001 0.008 0.001
H20 -1.398 -0.635 -0.941 0.032 0.023 0.035
H21 1.496 -0.635 -2.551 -2.710 0.842 3.038
H22 2.125 0.630 -0.456 -0.034 -0.008 0.007
H23 -0.734 2.230 2.224 0.002 0.003 -0.004
H24 0.068 2.479 4.561 -0.004 0.003 0.007
H25 2.037 1.190 5.337 0.008 -0.004 0.022
H26 3.175 -0.359 3.780 0.009 -0.003 -0.005
H27 2.355 -0.626 1.466 0.001 -0.010 -0.005

N#C/C=C(/CCl)C1CC1

atom x y z Fx Fy Fz
N1 -1.605 -1.448 2.408 0.007 0.013 -0.007
C2 -0.745 -0.770 2.027 -0.013 -0.010 0.007
C3 0.332 0.069 1.612 0.016 0.005 -0.009
C4 0.595 0.425 0.341 0.008 -0.009 0.035
C5 1.764 1.332 0.115 0.004 0.009 0.005
Cl6 3.031 0.496 -0.837 0.007 0.003 -0.002
C7 -0.141 0.044 -0.879 -0.002 -0.043 0.018
C8 -0.787 -1.311 -1.062 0.037 -0.040 0.095
C9 -1.649 -0.106 -0.910 2.972 -2.331 5.310
H10 0.969 0.423 2.410 -0.004 -0.002 -0.008
H11 2.223 1.646 1.047 -0.007 -0.005 -0.008
H12 1.475 2.204 -0.466 -0.001 -0.003 0.002
H13 0.296 0.456 -1.777 -0.006 0.008 -0.008
H14 -0.687 -1.759 -2.038 -0.011 0.006 -0.016
H15 -0.741 -1.998 -0.230 0.014 0.018 -0.029
H16 -2.090 0.239 -1.677 -3.084 2.422 -5.445
H17 -2.179 0.014 0.021 0.063 -0.043 0.058